Calculated electron affinities of radicals (isolated molecules, 298.15 K, from a machine-learned potential, ±2 kJ/mol)

{"radical": "CC1CCCC([O])CC1", "anion": "CC1CCCC([O-])CC1", "electron_affinity_kj_per_mol": 190.9}
{"radical": "CC1CCCC1B([O])O", "anion": "CC1CCCC1B([O-])O", "electron_affinity_kj_per_mol": 293.6}
{"radical": "CC1CCCCC[N]1", "anion": "CC1CCCCC[N-]1", "electron_affinity_kj_per_mol": 78.9}
{"radical": "CC1CCCN1B([O])O", "anion": "CC1CCCN1B([O-])O", "electron_affinity_kj_per_mol": 291.1}